Calculated bond strengths (gas phase, 298.15 K, machine-learned potential, ±1.9 kJ/mol)

C=C(C)c1ccco1 (2-isopropenylfuran)

bond,radicals formed,bond dissociation enthalpy (kJ/mol)
C-H,[CH2]C(=C)c1ccco1 + [H] (hydrogen atom),377.1
C-C,C=[C]c1ccco1 + [CH3] (methyl radical),401.8
C-H,[CH]=C(C)c1ccco1 + [H] (hydrogen atom),473.5
C-H,C=C(C)c1cc[c]o1 + [H] (hydrogen atom),500.7
C-H,C=C(C)c1[c]cco1 + [H] (hydrogen atom),501.0
C-H,C=C(C)c1c[c]co1 + [H] (hydrogen atom),501.6
C-C,C=[C]C + [c]1ccco1,518.8

CCOc1cnco1

bond,radicals formed,bond dissociation enthalpy (kJ/mol)
C-O,[CH2]C (ethyl radical) + [O]c1cnco1,211.8
C-C,[CH3] (methyl radical) + [CH2]Oc1cnco1,380.3
C-H,C[CH]Oc1cnco1 + [H] (hydrogen atom),409.2
C-H,[CH2]COc1cnco1 + [H] (hydrogen atom),431.1
C-O,CC[O] + [c]1cnco1,460.2
C-H,CCOc1cn[c]o1 + [H] (hydrogen atom),497.7
C-H,CCOc1[c]nco1 + [H] (hydrogen atom),502.1

COc1nc(S)no1

bond,radicals formed,bond dissociation enthalpy (kJ/mol)
C-O,[CH3] (methyl radical) + [O]c1nc(S)no1,274.0
S-H,COc1nc([S])no1 + [H] (hydrogen atom),359.0
C-S,COc1n[c]no1 + [SH] (sulfanyl radical),391.4
C-H,[CH2]Oc1nc(S)no1 + [H] (hydrogen atom),422.0
C-O,C[O] (methoxy radical) + Sc1n[c]on1,479.7